## Geometry (calculated, gas phase, Å, at the energy minimum)

### C1CC[C@H](CCc2nnon2)NNC1, C8H15N5O

29
C8H15N5O
C -0.0365 1.4502 -2.5047
C -1.1904 0.6550 -1.8943
C -0.8305 -0.8090 -1.6378
C -0.0971 -1.0663 -0.3107
C -1.0799 -1.2866 0.8345
C -0.4360 -1.6981 2.1599
C 0.2936 -0.6070 2.8569
N -0.1882 0.6875 2.9610
N 0.6434 1.3487 3.6287
O 1.6807 0.5041 3.9833
N 1.4241 -0.7346 3.4798
N 0.8256 -0.0080 0.0880
N 1.6473 0.4280 -0.9945
C 1.1531 1.6689 -1.5842
H 0.3040 0.9258 -3.4004
H -0.3980 2.4302 -2.8236
H -1.5384 1.1362 -0.9744
H -2.0306 0.6932 -2.5887
H -0.2037 -1.1557 -2.4601
H -1.7331 -1.4243 -1.6530
H 0.4994 -1.9754 -0.4255
H -1.7666 -2.0806 0.5412
H -1.6856 -0.3884 0.9840
H 0.2590 -2.5235 2.0107
H -1.2174 -2.0510 2.8359
H 0.2878 0.7860 0.4318
H 2.5624 0.5953 -0.5991
H 0.8780 2.3865 -0.7950
H 1.9738 2.1129 -2.1496

Rotational constants (GHz): 1.269, 0.435, 0.376

### C1CCC(C/N=N/[C@H]2C[C@H]3NCCC[C@@H]3N2)CC1, C14H26N4

44
C14H26N4
C -4.4923 0.4150 -3.4680
C -4.4391 0.4284 -1.9443
C -3.2616 1.2572 -1.4415
C -1.9397 0.7577 -2.0202
C -0.7526 1.5931 -1.5554
N -0.5939 1.4897 -0.1033
N 0.4452 0.8953 0.2184
C 0.5975 0.7667 1.6823
C 0.4945 -0.7288 2.0553
C 1.8491 -1.0359 2.6796
N 2.3128 -2.4074 2.6195
C 3.6693 -2.4715 3.1760
C 4.6587 -1.4631 2.5798
C 4.1206 -0.0280 2.6263
C 2.7577 -0.0407 1.9725
N 1.9472 1.1646 2.0712
C -1.9996 0.7430 -3.5460
C -3.1759 -0.0838 -4.0539
H -4.6826 1.4310 -3.8277
H -5.3202 -0.2046 -3.8154
H -5.3721 0.8184 -1.5351
H -4.3380 -0.5980 -1.5787
H -3.3993 2.3010 -1.7463
H -3.2193 1.2498 -0.3526
H -1.7767 -0.2706 -1.6748
H 0.1667 1.2725 -2.0510
H -0.9432 2.6454 -1.7796
H -0.1559 1.3899 2.1636
H 0.3606 -1.3177 1.1452
H -0.3448 -0.9292 2.7157
H 1.8293 -0.7504 3.7360
H 2.3337 -2.7085 1.6504
H 3.5806 -2.2924 4.2507
H 4.0449 -3.4866 3.0506
H 5.6082 -1.5317 3.1133
H 4.8582 -1.7355 1.5393
H 4.8084 0.6555 2.1253
H 4.0143 0.3088 3.6607
H 2.8687 -0.3744 0.9277
H 2.2829 1.9279 1.4978
H -2.1035 1.7743 -3.9017
H -1.0607 0.3606 -3.9519
H -3.2087 -0.0580 -5.1440
H -3.0293 -1.1291 -3.7657

Rotational constants (GHz): 1.097, 0.138, 0.136

### C1CC[C@H](CN[C@]23CCCC[C@H]2CSCO3)SC1, C14H25NOS2

43
C14H25NOS2
C 3.3035 2.2343 -3.2748
C 1.8345 2.5001 -3.5800
C 0.9519 2.4077 -2.3403
C 0.9800 1.0366 -1.6767
C 0.0508 1.0078 -0.4748
N 0.1184 -0.2742 0.2076
C -0.9125 -0.5640 1.1692
C -0.8371 0.4441 2.3107
C -1.7558 0.1029 3.4747
C -1.4531 -1.2936 3.9969
C -1.6139 -2.3137 2.8792
C -0.7194 -2.0047 1.6798
C -0.9151 -3.0427 0.5714
S -2.5612 -2.9516 -0.1804
C -2.5241 -1.1692 -0.4979
O -2.2535 -0.4004 0.6397
S 2.6534 0.5831 -1.1325
C 3.5148 0.8432 -2.7012
H 3.6715 2.9748 -2.5614
H 3.8936 2.3366 -4.1885
H 1.7238 3.4879 -4.0291
H 1.4866 1.7759 -4.3235
H -0.0830 2.6370 -2.6107
H 1.2703 3.1528 -1.6064
H 0.6517 0.2817 -2.4020
H 0.3516 1.7982 0.2157
H -0.9629 1.2450 -0.8236
H 0.2379 -1.0225 -0.4599
H 0.2014 0.4678 2.6482
H -1.0812 1.4293 1.9131
H -1.6290 0.8456 4.2633
H -2.7948 0.1520 3.1449
H -0.4290 -1.3245 4.3814
H -2.1139 -1.5446 4.8276
H -1.3722 -3.3169 3.2384
H -2.6551 -2.3331 2.5538
H 0.3260 -2.0648 1.9989
H -0.8341 -4.0450 0.9917
H -0.1551 -2.9623 -0.2071
H -3.5171 -0.8949 -0.8443
H -1.8006 -0.9641 -1.2921
H 3.1860 0.0844 -3.4152
H 4.5660 0.6582 -2.4836

Rotational constants (GHz): 0.655, 0.178, 0.166

### C1CC[C@H](CNC2CC2)CSC1, C10H19NS

31
C10H19NS
C -3.1474 1.1027 0.3099
C -1.7228 0.8156 0.7845
C -1.2260 -0.5996 0.4626
C -0.4392 -0.7525 -0.8413
C 1.0089 -0.2970 -0.6814
N 1.7454 -1.1539 0.2362
C 3.0921 -0.7110 0.4477
C 3.3062 0.2774 1.5539
C 3.7647 -1.1492 1.7103
C -1.0404 -0.0083 -2.0331
S -2.8330 -0.1238 -2.2208
C -3.3206 1.2804 -1.1903
H -3.5034 2.0200 0.7878
H -3.7989 0.2952 0.6507
H -1.7054 0.9490 1.8672
H -1.0383 1.5691 0.3823
H -0.5746 -0.9512 1.2629
H -2.0869 -1.2693 0.4369
H -0.4254 -1.8191 -1.0899
H 1.0299 0.7173 -0.2725
H 1.4866 -0.2448 -1.6720
H 1.7496 -2.1032 -0.1172
H 3.7248 -0.5943 -0.4300
H 2.4258 0.5721 2.1045
H 4.0554 1.0419 1.4195
H 4.8241 -1.3505 1.6794
H 3.1854 -1.7817 2.3648
H -0.6095 -0.3884 -2.9596
H -0.7930 1.0552 -1.9848
H -4.3710 1.4506 -1.4273
H -2.7629 2.1515 -1.5413

Rotational constants (GHz): 1.899, 0.353, 0.321

### C1CC[C@H](CN[C@H]2CC[C@H]3SCCC[C@H]3C2)NC1, C15H28N2S

46
C15H28N2S
C 2.7138 4.9564 1.3985
C 1.5844 4.8192 2.4119
C 1.2108 3.3514 2.5781
C 0.8887 2.7008 1.2405
C 0.6061 1.2207 1.4264
N 0.4189 0.5343 0.1525
C -0.1798 -0.7915 0.2903
C -1.6869 -0.6967 0.4840
C -2.2845 -2.0900 0.6295
C -1.9790 -3.0009 -0.5563
S -2.9788 -2.5378 -2.0012
C -2.6300 -4.0155 -3.0159
C -1.3260 -4.7171 -2.6293
C -0.2312 -3.7232 -2.2631
C -0.4885 -3.0125 -0.9204
C 0.1003 -1.6044 -0.9626
N 2.0174 2.8744 0.3286
C 2.3252 4.2839 0.0938
H 2.9464 6.0068 1.2178
H 3.6148 4.4765 1.7865
H 1.8724 5.2493 3.3719
H 0.7135 5.3789 2.0585
H 2.0507 2.8143 3.0272
H 0.3541 3.2428 3.2466
H -0.0186 3.1729 0.8277
H -0.3091 1.1232 2.0116
H 1.4208 0.7749 2.0142
H 1.3318 0.4134 -0.2709
H 0.2463 -1.3247 1.1582
H -1.9289 -0.1038 1.3668
H -2.1099 -0.1793 -0.3802
H -1.8628 -2.5617 1.5227
H -3.3635 -2.0366 0.7777
H -2.2907 -4.0102 -0.2849
H -3.4725 -4.7023 -2.9492
H -2.5679 -3.6556 -4.0422
H -1.5003 -5.4015 -1.7976
H -1.0100 -5.3331 -3.4725
H -0.1744 -2.9708 -3.0542
H 0.7393 -4.2200 -2.2324
H 0.0138 -3.5742 -0.1232
H 1.1795 -1.6780 -1.1312
H -0.3260 -1.0685 -1.8153
H 1.7615 2.4561 -0.5578
H 3.1434 4.3394 -0.6239
H 1.4653 4.8203 -0.3375

Rotational constants (GHz): 1.122, 0.127, 0.123